Electron affinities of radicals (calculated, isolated molecules, 298.15 K, ±1.8 kJ/mol):

radical: anion, electron affinity (kJ/mol)
C=CC[N]COC: C=CC[N-]COC, 131.8